**Bond dissociation enthalpy by substituent, computed (gas phase, 298.15 K, ±2 kJ/mol)**

substituent: molecule; product; bond dissociation enthalpy (kJ/mol)
propynyl: CC#CC1C=CCOO1; CC#C[C]1C=CCOO1 + [H]; 314
ethynyl: C#CC1C=CCOO1; C#C[C]1C=CCOO1 + [H]; 315
formyl: O=CC1C=CCOO1; O=C[C]1C=CCOO1 + [H]; 316
methoxycarbonyl: COC(=O)C1C=CCOO1; COC(=O)[C]1C=CCOO1 + [H]; 323
cyano: N#CC1C=CCOO1; N#C[C]1C=CCOO1 + [H]; 327
dihydroxyboryl: OB(O)C1C=CCOO1; OB(O)[C]1C=CCOO1 + [H]; 332

carbamoyl: NC(=O)c1cccc(NCS)c1; NC(=O)c1[c]ccc(NCS)c1 + [H]; 468
dimethylamino: CN(C)c1cccc(NCS)c1; CN(C)c1[c]ccc(NCS)c1 + [H]; 470
tert-butyl: CC(C)(C)c1cccc(NCS)c1; CC(C)(C)c1[c]ccc(NCS)c1 + [H]; 470
acetyl: CC(=O)c1cccc(NCS)c1; CC(=O)c1[c]ccc(NCS)c1 + [H]; 473
isopropyl: CC(C)c1cccc(NCS)c1; CC(C)c1[c]ccc(NCS)c1 + [H]; 473
methylthio: CSc1cccc(NCS)c1; CSc1[c]ccc(NCS)c1 + [H]; 474
vinyl: C=Cc1cccc(NCS)c1; C=Cc1[c]ccc(NCS)c1 + [H]; 475
methyl: Cc1cccc(NCS)c1; Cc1[c]ccc(NCS)c1 + [H]; 475
ethyl: CCc1cccc(NCS)c1; CCc1[c]ccc(NCS)c1 + [H]; 475
phenyl: SCNc1cccc(-c2ccccc2)c1; SCNc1cc[c]c(-c2ccccc2)c1 + [H]; 476
hydroxymethyl: OCc1cccc(NCS)c1; OCc1[c]ccc(NCS)c1 + [H]; 476
aminomethyl: NCc1cccc(NCS)c1; NCc1[c]ccc(NCS)c1 + [H]; 476
methoxy: COc1cccc(NCS)c1; COc1[c]ccc(NCS)c1 + [H]; 476
benzyl: SCNc1cccc(Cc2ccccc2)c1; SCNc1cc[c]c(Cc2ccccc2)c1 + [H]; 476
H: SCNc1ccccc1; SCNc1cc[c]cc1 + [H]; 476
acetamido: CC(=O)Nc1cccc(NCS)c1; CC(=O)Nc1[c]ccc(NCS)c1 + [H]; 476
mercapto: SCNc1cccc(S)c1; SCNc1cc[c]c(S)c1 + [H]; 477
cyclopropyl: SCNc1cccc(C2CC2)c1; SCNc1cc[c]c(C2CC2)c1 + [H]; 477
amino: Nc1cccc(NCS)c1; Nc1[c]ccc(NCS)c1 + [H]; 478
hydroxy: Oc1cccc(NCS)c1; Oc1[c]ccc(NCS)c1 + [H]; 478
formyl: O=Cc1cccc(NCS)c1; O=Cc1[c]ccc(NCS)c1 + [H]; 479
methoxycarbonyl: COC(=O)c1cccc(NCS)c1; COC(=O)c1[c]ccc(NCS)c1 + [H]; 480
carboxy: O=C(O)c1cccc(NCS)c1; O=C(O)c1[c]ccc(NCS)c1 + [H]; 481
ethynyl: C#Cc1cccc(NCS)c1; C#Cc1[c]ccc(NCS)c1 + [H]; 481
bromo: SCNc1cccc(Br)c1; SCNc1cc[c]c(Br)c1 + [H]; 482
trifluoromethyl: FC(F)(F)c1cccc(NCS)c1; FC(F)(F)c1[c]ccc(NCS)c1 + [H]; 482
methylsulfonyl: CS(=O)(=O)c1cccc(NCS)c1; CS(=O)(=O)c1[c]ccc(NCS)c1 + [H]; 483
chloro: SCNc1cccc(Cl)c1; SCNc1cc[c]c(Cl)c1 + [H]; 483
cyano: N#Cc1cccc(NCS)c1; N#Cc1[c]ccc(NCS)c1 + [H]; 484
acetoxy: CC(=O)Oc1cccc(NCS)c1; CC(=O)Oc1[c]ccc(NCS)c1 + [H]; 484
fluoro: Fc1cccc(NCS)c1; Fc1[c]ccc(NCS)c1 + [H]; 487
nitro: O=[N+]([O-])c1cccc(NCS)c1; O=[N+]([O-])c1[c]ccc(NCS)c1 + [H]; 488

chloro: O=C(NCCl)c1cccc(Cc2ccccc2)c1; O=C(NCCl)c1[c]c(Cc2ccccc2)ccc1 + [H]; 462
fluoro: O=C(NCF)c1cccc(Cc2ccccc2)c1; O=C(NCF)c1[c]c(Cc2ccccc2)ccc1 + [H]; 462
mercapto: O=C(NCS)c1cccc(Cc2ccccc2)c1; O=C(NCS)c1[c]c(Cc2ccccc2)ccc1 + [H]; 462
bromo: O=C(NCBr)c1cccc(Cc2ccccc2)c1; O=C(NCBr)c1[c]c(Cc2ccccc2)ccc1 + [H]; 462
amino: NCNC(=O)c1cccc(Cc2ccccc2)c1; NCNC(=O)c1[c]c(Cc2ccccc2)ccc1 + [H]; 463
H: CNC(=O)c1cccc(Cc2ccccc2)c1; CNC(=O)c1[c]c(Cc2ccccc2)ccc1 + [H]; 463
methyl: CCNC(=O)c1cccc(Cc2ccccc2)c1; CCNC(=O)c1[c]c(Cc2ccccc2)ccc1 + [H]; 464
hydroxy: O=C(NCO)c1cccc(Cc2ccccc2)c1; O=C(NCO)c1[c]c(Cc2ccccc2)ccc1 + [H]; 466